Vibrations of O=C(O)n1nc(F)nc1CO, C4H4FN3O3 (calculated, gas phase, harmonic):

Vibrational wavenumbers, cm⁻¹: 90, 108, 135, 181, 209, 266, 322, 406, 456, 477, 551, 620, 632, 681, 722, 743, 775, 782, 835, 984, 1061, 1097, 1139, 1220, 1253, 1304, 1375, 1392, 1424, 1437, 1475, 1494, 1570, 1619, 1864, 3043, 3144, 3640, 3778
Zero-point energy: 265 kJ/mol
Entropy at 298.15 K (vibrations below 60 cm^-1 counted as 60): 394.1 J/(mol K)
Rotational constants (GHz): 1.630, 1.001, 0.641